Conformers (calculated, gas phase, atoms numbered as in the SMILES, hydrogens last, from a machine-learned potential, ±0.004 eV):

CC(=O)[C@@]12CCC[C@@H](Cl)[C@]1(C(=O)N[C@@H]1CS[C@H](Cl)C1)O2

conformer	shape	relative energy (eV)
1	C1-C2-C4-C5 103°; C8-C10-C11-O12 -164°; C10-C11-N13-C14 -175°; C11-N13-C14-C15 -155°	0.000
2	C1-C2-C4-C5 136°; C8-C10-C11-O12 -84°; C10-C11-N13-C14 -174°; C11-N13-C14-C15 -131°	0.004
3	C1-C2-C4-C5 -47°; C8-C10-C11-O12 24°; C10-C11-N13-C14 -178°; C11-N13-C14-C15 -82°; hydrogen bond N13-H···O3 2.23 Å	0.086
4	C1-C2-C4-C5 -46°; C8-C10-C11-O12 77°; C10-C11-N13-C14 -171°; C11-N13-C14-C15 -159°	0.089
5	C1-C2-C4-C5 131°; C8-C10-C11-O12 -78°; C10-C11-N13-C14 -173°; C11-N13-C14-C15 -157°	0.098

O=C(CN[C@@H]1S[C@@H](O)N[C@H]1OC(F)(F)F)c1cccnn1

conformer	shape	relative energy (eV)
1	O1-C2-C3-N4 8°; C2-C3-N4-C5 72°; C3-N4-C5-S6 -157°; S6-C7-O8-H27 60°; N9-C10-O11-C12 -137°	0.000
2	O1-C2-C3-N4 14°; C2-C3-N4-C5 -158°; C3-N4-C5-S6 -64°; S6-C7-O8-H27 54°; N9-C10-O11-C12 -138°	0.006
3	O1-C2-C3-N4 12°; C2-C3-N4-C5 -162°; C3-N4-C5-S6 -64°; S6-C7-O8-H27 59°; N9-C10-O11-C12 -136°	0.071
4	O1-C2-C3-N4 4°; C2-C3-N4-C5 68°; C3-N4-C5-S6 -109°; S6-C7-O8-H27 63°; N9-C10-O11-C12 -97°	0.121
5	O1-C2-C3-N4 -11°; C2-C3-N4-C5 154°; C3-N4-C5-S6 -154°; S6-C7-O8-H27 65°; N9-C10-O11-C12 -98°	0.168

O=C(CN[C@@H]1S[C@H](O)N[C@H]1OC(F)(F)F)c1cccnn1

conformer	shape	relative energy (eV)
1	O1-C2-C3-N4 -134°; C2-C3-N4-C5 66°; C3-N4-C5-S6 -68°; S6-C7-O8-H27 -70°; N9-C10-O11-C12 -141°; hydrogen bond N4-H···N21 2.25 Å	0.000
2	O1-C2-C3-N4 8°; C2-C3-N4-C5 -74°; C3-N4-C5-S6 -64°; S6-C7-O8-H27 -59°; N9-C10-O11-C12 -141°	0.141
3	O1-C2-C3-N4 8°; C2-C3-N4-C5 71°; C3-N4-C5-S6 -157°; S6-C7-O8-H27 -65°; N9-C10-O11-C12 -140°	0.176
4	O1-C2-C3-N4 -12°; C2-C3-N4-C5 163°; C3-N4-C5-S6 62°; S6-C7-O8-H27 -61°; N9-C10-O11-C12 -141°	0.211
5	O1-C2-C3-N4 -3°; C2-C3-N4-C5 73°; C3-N4-C5-S6 -172°; S6-C7-O8-H27 -56°; N9-C10-O11-C12 -142°	0.246

CC[C@@H]1CCC[C@@H](F)O1

conformer	shape	relative energy (eV)
1	C1-C2-C3-C4 -178°; C2 on C3 equatorial; F8 on C7 axial	0.000
2	C1-C2-C3-C4 60°; C2 on C3 equatorial; F8 on C7 axial	0.033
3	C1-C2-C3-C4 -175°	0.156
4	C1-C2-C3-C4 67°	0.202
5	C1-C2-C3-C4 178°; C2 on C3 axial; F8 on C7 equatorial	0.220

FC/C=C/c1cccc(C(F)(F)F)c1

conformer	shape	relative energy (eV)
1	F1-C2-C3-C4 0°; C3-C4-C5-C6 168°; C8-C9-C10-F11 -34°	0.000
2	F1-C2-C3-C4 0°; C3-C4-C5-C6 -13°; C8-C9-C10-F11 87°	0.009

C=Cc1cc(Br)cc(C=O)c1

conformer	shape	relative energy (eV)
1	C1-C2-C3-C4 0°; C7-C8-C9-O10 -180°	0.000
2	C1-C2-C3-C4 -180°; C7-C8-C9-O10 180°	0.002

18
C=Cc1cc(Br)cc(C=O)c1 conformer 1, 0.000 eV
C -2.238 0.834 -2.248
C -1.496 1.178 -1.192
C -0.540 0.319 -0.481
C -0.292 -1.007 -0.866
C 0.622 -1.774 -0.165
Br 0.939 -3.555 -0.705
C 1.313 -1.261 0.926
C 1.068 0.052 1.309
C 1.800 0.609 2.470
O 1.658 1.735 2.884
C 0.150 0.836 0.612
H -2.200 -0.151 -2.692
H -2.912 1.547 -2.698
H -1.586 2.183 -0.798
H -0.807 -1.441 -1.710
H 2.026 -1.871 1.465
H 2.508 -0.088 2.952
H -0.014 1.854 0.938

18
C=Cc1cc(Br)cc(C=O)c1 conformer 2, 0.002 eV
C -0.707 1.223 -2.780
C -1.341 0.863 -1.661
C -0.718 0.287 -0.461
C -1.540 -0.038 0.625
C -0.998 -0.582 1.780
Br -2.137 -1.003 3.225
C 0.363 -0.818 1.890
C 1.183 -0.495 0.809
C 2.639 -0.742 0.920
O 3.436 -0.501 0.044
C 0.652 0.051 -0.354
H -1.256 1.639 -3.610
H 0.362 1.115 -2.901
H -2.415 0.997 -1.604
H -2.605 0.137 0.565
H 0.781 -1.243 2.793
H 2.968 -1.173 1.882
H 1.332 0.284 -1.161